## Calculated reaction enthalpies from bond strengths (gas phase, 298.15 K, bond dissociation enthalpies in kcal/mol, ±0.5 kcal/mol)

CCC(N)C(=O)OCC#N + C (methane) -> CCC(C)N + N#CCOC=O; broken C-C in CCC(N)C(=O)OCC#N 89.3, C-H in C (methane) 104.7; formed C-C in CCC(C)N 83.5, C-H in N#CCOC=O 100.6; ΔH 194.0 - 184.1 = 9.9 kcal/mol